A distorted molecule: calculated positions (pm) and forces (nN, ±0.014); atoms in the order of the SMILES, hydrogens last

## CO/C(CSC)=N\CC(F)(F)F

Energy above the relaxed shape: 39 zJ

atom x y z Fx Fy Fz
C1 161.5 34.5 -230.4 1.545 -0.529 -0.296
O2 86.1 -43.3 -137.7 0.410 0.141 -0.611
C3 68.9 3.8 -13.8 -1.282 -0.688 3.561
C4 117.1 143.0 26.6 -0.255 -0.460 -0.887
S5 1.3 270.2 -38.1 1.023 -0.062 -0.287
C6 -143.0 234.6 60.5 -0.217 -2.835 -0.086
N7 4.3 -67.5 74.5 2.650 3.730 -1.264
C8 -41.5 -194.3 32.3 -1.146 0.577 0.365
C9 -120.3 -256.9 143.5 -0.130 -0.174 -1.672
F10 -224.7 -181.8 177.4 -0.323 -0.012 0.302
F11 -166.0 -376.4 103.6 -0.548 -0.320 -0.121
F12 -46.7 -278.3 249.4 0.782 0.003 1.721
H13 116.6 132.3 -244.9 0.182 0.142 0.121
H14 269.6 39.7 -202.4 -1.439 0.304 0.146
H15 160.1 -20.7 -323.6 -0.410 -0.064 -0.107
H16 218.5 166.9 -12.2 -1.194 -0.213 0.321
H17 117.1 150.7 135.2 0.076 -0.316 -0.157
H18 -217.4 305.7 30.6 -0.652 0.607 -0.086
H19 -120.0 243.3 166.0 -0.098 0.192 0.226
H20 -180.9 130.1 41.1 0.619 1.817 0.310
H21 -104.1 -183.3 -53.2 -1.173 -0.311 -1.137
H22 37.7 -258.2 5.0 1.580 -1.529 -0.364